Calculated reaction enthalpies from bond strengths (isolated molecules, 298.15 K, bond dissociation enthalpies in kJ/mol, machine-learned potential, ±3 kJ/mol):

NC(=O)c1ccccc1C(F)(F)F + OO -> Oc1ccccc1C(F)(F)F + NC(=O)O: ΔH -308 kJ/mol
  broken: C-C in NC(=O)c1ccccc1C(F)(F)F 405, O-O in OO 210
  formed: C-O in Oc1ccccc1C(F)(F)F 466, C-O in NC(=O)O 457